# Reaction enthalpies from bond strengths (calculated, isolated molecules, 298.15 K, bond dissociation enthalpies in kcal/mol, ±0.6 kcal/mol)

CC(OO)c1ccc(C(F)(F)F)cc1 + ClCl -> Cl + OOC(CCl)c1ccc(C(F)(F)F)cc1; broken H-C in CC(OO)c1ccc(C(F)(F)F)cc1 103.4, Cl-Cl in ClCl 57.8; formed H-Cl in Cl 103.0, C-Cl in OOC(CCl)c1ccc(C(F)(F)F)cc1 83.9; ΔH 161.2 - 186.9 = -25.7 kcal/mol